**Isomers (calculated, isolated molecules, 298.15 K, from a machine-learned potential, ±0.009 eV)**

**C11H20N2O2**

isomer	enthalpy above the lowest of these (eV)
O/N=C/OCC[C@]12CCCNC[C@@H]1CC2	0.118
O/N=C/OCC[C@]12CCCNC[C@H]1CC2	0.000
O/N=C\OCC[C@]12CCCNC[C@H]1CC2	0.033
O/N=C\OCC[C@]12CCCNC[C@@H]1CC2	0.181

**C9H14O2**

isomer	enthalpy above the lowest of these (eV)
CC(C)/C=C\[C@H](C=O)[C@@H]1CO1	0.035
CC(C)/C=C\[C@H](C=O)[C@H]1CO1	0.051
CC(C)/C=C/[C@H](C=O)[C@@H]1CO1	0.004
CC(C)/C=C/[C@H](C=O)[C@H]1CO1	0.000

**C5H10O2S**

isomer	enthalpy above the lowest of these (eV)
CC[C@H](C=O)[S@@](C)=O	0.004
CC[C@H](C=O)[S@](C)=O	0.000